Conformers, calculated (isolated molecules, atoms numbered as in the SMILES, hydrogens last, ±0.004 eV)

CCc1cc(NO)c(F)cc1/C=N/c1nscc1N(C)C

| conformer | shape | energy above the lowest (eV) |
| --- | --- | --- |
| 1 | C1-C2-C3-C4 100°; C4-C5-N6-O7 28°; C5-N6-O7-H29 -123°; C10-C11-C12-N13 -3°; C12-N13-C14-N15 30° | 0.000 |
| 2 | C1-C2-C3-C4 98°; C4-C5-N6-O7 -29°; C5-N6-O7-H29 124°; C10-C11-C12-N13 -2°; C12-N13-C14-N15 -19° | 0.004 |
| 3 | C1-C2-C3-C4 -100°; C4-C5-N6-O7 -28°; C5-N6-O7-H29 124°; C10-C11-C12-N13 7°; C12-N13-C14-N15 26° | 0.005 |
| 4 | C1-C2-C3-C4 3°; C4-C5-N6-O7 30°; C5-N6-O7-H29 -123°; C10-C11-C12-N13 176°; C12-N13-C14-N15 -26° | 0.083 |
| 5 | C1-C2-C3-C4 6°; C4-C5-N6-O7 -30°; C5-N6-O7-H29 123°; C10-C11-C12-N13 171°; C12-N13-C14-N15 -123° | 0.194 |

CCc1cc(NO)cc(C(=O)OC(=O)OC)c1

| conformer | shape | energy above the lowest (eV) |
| --- | --- | --- |
| 1 | C1-C2-C3-C4 83°; C4-C5-N6-O7 26°; C5-N6-O7-H25 -123°; C8-C9-C10-O11 -178°; C9-C10-O12-C13 179° | 0.000 |
| 2 | C1-C2-C3-C4 91°; C4-C5-N6-O7 158°; C5-N6-O7-H25 122°; C8-C9-C10-O11 -179°; C9-C10-O12-C13 177° | 0.003 |
| 3 | C1-C2-C3-C4 98°; C4-C5-N6-O7 158°; C5-N6-O7-H25 121°; C8-C9-C10-O11 0°; C9-C10-O12-C13 178° | 0.006 |
| 4 | C1-C2-C3-C4 18°; C4-C5-N6-O7 29°; C5-N6-O7-H25 -123°; C8-C9-C10-O11 180°; C9-C10-O12-C13 178° | 0.036 |

CCc1cc(Nc2nccn2CNc2cnsc2)c[nH]1

| conformer | shape | energy above the lowest (eV) |
| --- | --- | --- |
| 1 | C1-C2-C3-C4 112°; C4-C5-N6-C7 162°; C5-N6-C7-N8 116°; C10-N11-C12-N13 55°; N11-C12-N13-C14 61° | 0.000 |
| 2 | C1-C2-C3-C4 -6°; C4-C5-N6-C7 155°; C5-N6-C7-N8 126°; C10-N11-C12-N13 78°; N11-C12-N13-C14 64° | 0.020 |
| 3 | C1-C2-C3-C4 105°; C4-C5-N6-C7 172°; C5-N6-C7-N8 5°; C10-N11-C12-N13 -131°; N11-C12-N13-C14 73° | 0.030 |
| 4 | C1-C2-C3-C4 119°; C4-C5-N6-C7 174°; C5-N6-C7-N8 5°; C10-N11-C12-N13 -123°; N11-C12-N13-C14 -180° | 0.064 |

CCc1cc(O)ncn1

| conformer | shape | energy above the lowest (eV) |
| --- | --- | --- |
| 1 | C1-C2-C3-C4 -103°; C4-C5-O6-H16 180° | 0.000 |
| 2 | C1-C2-C3-C4 111°; C4-C5-O6-H16 0° | 0.208 |

CCc1cc(O)sc1COc1ccns1

| conformer | shape | energy above the lowest (eV) |
| --- | --- | --- |
| 1 | C1-C2-C3-C4 76°; C4-C5-O6-H22 1°; S7-C8-C9-O10 -126°; C8-C9-O10-C11 71°; C9-O10-C11-C12 4° | 0.000 |
| 2 | C1-C2-C3-C4 78°; C4-C5-O6-H22 168°; S7-C8-C9-O10 52°; C8-C9-O10-C11 68°; C9-O10-C11-C12 163° | 0.002 |
| 3 | C1-C2-C3-C4 -85°; C4-C5-O6-H22 1°; S7-C8-C9-O10 94°; C8-C9-O10-C11 178°; C9-O10-C11-C12 -179° | 0.009 |
| 4 | C1-C2-C3-C4 -75°; C4-C5-O6-H22 1°; S7-C8-C9-O10 131°; C8-C9-O10-C11 -66°; C9-O10-C11-C12 -166° | 0.010 |
| 5 | C1-C2-C3-C4 -77°; C4-C5-O6-H22 174°; S7-C8-C9-O10 101°; C8-C9-O10-C11 177°; C9-O10-C11-C12 4° | 0.017 |

CCc1cc(OC(=O)C2CCCCC2)c2ccccc2n1

| conformer | shape | energy above the lowest (eV) |
| --- | --- | --- |
| 1 | C1-C2-C3-C4 89°; C4-C5-O6-C7 99°; C5-O6-C7-O8 -2°; O6-C7-C9-C10 162°; C7 on C9 equatorial | 0.000 |
| 2 | C1-C2-C3-C4 -87°; C4-C5-O6-C7 -60°; C5-O6-C7-O8 -3°; O6-C7-C9-C10 154°; C7 on C9 equatorial | 0.008 |
| 3 | C1-C2-C3-C4 -175°; C4-C5-O6-C7 -60°; C5-O6-C7-O8 -1°; O6-C7-C9-C10 66°; C7 on C9 equatorial | 0.013 |
| 4 | C1-C2-C3-C4 -10°; C4-C5-O6-C7 63°; C5-O6-C7-O8 -1°; O6-C7-C9-C10 169°; C7 on C9 equatorial | 0.044 |
| 5 | C1-C2-C3-C4 -179°; C4-C5-O6-C7 54°; C5-O6-C7-O8 -2°; O6-C7-C9-C10 -69° | 0.264 |